## Calculated bond lengths and angles (isolated molecules, atoms numbered as in the SMILES, hydrogens last)

### CN(CO/C=N/O)c1nnc([N+](=O)[O-])c(NN)n1

bond	length (Å)
C1-N2	1.458
N2-C3	1.419
C3-O4	1.440
O4-C5	1.338
C5=N6	1.272
N6-O7	1.411
N2-C8	1.359
C8:N9	1.354
N9:N10	1.316
N10:C11	1.308
C11-N12	1.461
N12=O13	1.210
N12-O14	1.237
C11:C15	1.427
C15-N16	1.338
N16-N17	1.400
C15:N18	1.329
N18:C8	1.335
C1-H19	1.084
C1-H20	1.086
C1-H21	1.089
C3-H22	1.088
C3-H23	1.084
C5-H24	1.083
O7-H25	0.959
N16-H26	1.005
N17-H27	1.014
N17-H28	1.014

angle	value (degrees)
C1-N2-C3	118.2
C1-N2-C8	119.5
C3-N2-C8	119.7
N2-C3-O4	108.1
C3-O4-C5	114.8
O4-C5-N6	121.9
C5-N6-O7	109.1
N2-C8-N9	115.5
N2-C8-N18	118.0
N9-C8-N18	126.5
C8-N9-N10	116.3
N9-N10-C11	121.0
N10-C11-N12	114.8
N10-C11-C15	122.1

### CCOc1ccc(N(C)[C@@](O)(/C=N/O)C(C)(C)C)o1

bond	length (Å)
C1-C2	1.513
C2-O3	1.429
O3-C4	1.335
C4:C5	1.360
C5:C6	1.437
C6:C7	1.352
C7-N8	1.395
N8-C9	1.467
N8-C10	1.466
C10-O11	1.418
C10-C12	1.512
C12=N13	1.269
N13-O14	1.397
C10-C15	1.567
C15-C16	1.529
C15-C17	1.533
C15-C18	1.534
C7:O19	1.385
O19:C4	1.344
C1-H20	1.088
C1-H21	1.090
C1-H22	1.088
C2-H23	1.087
C2-H24	1.092
C5-H25	1.074
C6-H26	1.075
C9-H27	1.086
C9-H28	1.094
C9-H29	1.088
O11-H30	0.965
C12-H31	1.085
O14-H32	0.960
C16-H33	1.091
C16-H34	1.091
C16-H35	1.087
C17-H36	1.090
C17-H37	1.090
C17-H38	1.089
C18-H39	1.088
C18-H40	1.091
C18-H41	1.087

angle	value (degrees)
C1-C2-O3	112.0
C2-O3-C4	114.7
O3-C4-C5	135.1
O3-C4-O19	112.9
C5-C4-O19	111.9
C4-C5-C6	105.0
C5-C6-C7	107.1
C6-C7-N8	134.9
C6-C7-O19	109.6
N8-C7-O19	115.5
C7-N8-C9	111.1
C7-N8-C10	115.4
C9-N8-C10	113.9
N8-C10-O11	111.3

### CCOc1ccc(N(C)[C@@](O)(/C=N\O)C(C)(C)C)o1

bond	length (Å)
C1-C2	1.506
C2-O3	1.428
O3-C4	1.333
C4:C5	1.359
C5:C6	1.438
C6:C7	1.351
C7-N8	1.384
N8-C9	1.468
N8-C10	1.473
C10-O11	1.409
C10-C12	1.531
C12=N13	1.276
N13-O14	1.415
C10-C15	1.566
C15-C16	1.533
C15-C17	1.534
C15-C18	1.527
C7:O19	1.400
O19:C4	1.343
C1-H20	1.089
C1-H21	1.088
C1-H22	1.088
C2-H23	1.093
C2-H24	1.093
C5-H25	1.074
C6-H26	1.075
C9-H27	1.087
C9-H28	1.096
C9-H29	1.084
O11-H30	0.963
C12-H31	1.083
O14-H32	0.959
C16-H33	1.090
C16-H34	1.090
C16-H35	1.088
C17-H36	1.091
C17-H37	1.091
C17-H38	1.087
C18-H39	1.087
C18-H40	1.091
C18-H41	1.088

angle	value (degrees)
C1-C2-O3	107.6
C2-O3-C4	113.7
O3-C4-C5	134.5
O3-C4-O19	113.4
C5-C4-O19	112.1
C4-C5-C6	104.9
C5-C6-C7	107.6
C6-C7-N8	132.5
C6-C7-O19	108.9
N8-C7-O19	118.5
C7-N8-C9	112.5
C7-N8-C10	119.7
C9-N8-C10	113.3
N8-C10-O11	103.4

### C[C@@](N)(O)C1CCC1

bond	length (Å)
C1-C2	1.519
C2-N3	1.438
C2-O4	1.438
C2-C5	1.521
C5-C6	1.545
C6-C7	1.545
C7-C8	1.544
C8-C5	1.545
C1-H9	1.088
C1-H10	1.090
C1-H11	1.091
N3-H12	1.013
N3-H13	1.012
O4-H14	0.960
C5-H15	1.091
C6-H16	1.088
C6-H17	1.091
C7-H18	1.089
C7-H19	1.087
C8-H20	1.090
C8-H21	1.088

angle	value (degrees)
C1-C2-N3	109.6
C1-C2-O4	109.3
C1-C2-C5	111.1
N3-C2-O4	107.9
N3-C2-C5	108.1
O4-C2-C5	110.7
C2-C5-C6	120.2
C2-C5-C8	119.0
C6-C5-C8	88.4
C5-C6-C7	88.0
C6-C7-C8	88.4
C7-C8-C5	88.0

### CC(C)(C)[C@H]1CC[C@H](c2ccccc2)CC1

bond	length (Å)
C1-C2	1.529
C2-C3	1.530
C2-C4	1.530
C2-C5	1.550
C5-C6	1.531
C6-C7	1.525
C7-C8	1.529
C8-C9	1.507
C9:C10	1.397
C10:C11	1.389
C11:C12	1.392
C12:C13	1.389
C13:C14	1.392
C8-C15	1.529
C15-C16	1.526
C16-C5	1.531
C14:C9	1.394
C1-H17	1.090
C1-H18	1.090
C1-H19	1.091
C3-H20	1.091
C3-H21	1.092
C3-H22	1.089
C4-H23	1.092
C4-H24	1.091
C4-H25	1.089
C5-H26	1.099
C6-H27	1.094
C6-H28	1.090
C7-H29	1.092
C7-H30	1.094
C8-H31	1.096
C10-H32	1.082
C11-H33	1.081
C12-H34	1.081
C13-H35	1.081
C14-H36	1.083
C15-H37	1.092
C15-H38	1.094
C16-H39	1.090
C16-H40	1.094

angle	value (degrees)
C1-C2-C3	108.6
C1-C2-C4	108.7
C1-C2-C5	112.3
C3-C2-C4	107.5
C3-C2-C5	109.8
C4-C2-C5	109.8
C2-C5-C6	113.7
C2-C5-C16	113.7
C6-C5-C16	109.0
C5-C6-C7	112.0
C6-C7-C8	111.6
C7-C8-C9	112.2
C7-C8-C15	109.4
C9-C8-C15	112.3